Bond dissociation enthalpies, calculated (isolated molecules, 298.15 K, some bonds left out, ±0.02 eV):

**CS(=O)(=O)c1cc(CO)nc([N+](=O)[O-])c1**

| bond | radicals formed | bond dissociation enthalpy (eV) |
| --- | --- | --- |
| C-N | CS(=O)(=O)c1c[c]nc(CO)c1 + O=[N+][O-] | 2.837 |
| C-S | [CH3] + O=[N+]([O-])c1cc([S](=O)=O)cc(CO)n1 | 3.169 |
| C-H | CS(=O)(=O)c1cc([CH]O)nc([N+](=O)[O-])c1 + [H] | 3.369 |
| C-S | C[S](=O)=O + O=[N+]([O-])c1c[c]cc(CO)n1 | 3.428 |
| C-O | [CH2]c1cc(S(C)(=O)=O)cc([N+](=O)[O-])n1 + [OH] | 3.615 |
| C-C | CS(=O)(=O)c1c[c]nc([N+](=O)[O-])c1 + [CH2]O | 4.308 |
| C-H | [CH2]S(=O)(=O)c1cc(CO)nc([N+](=O)[O-])c1 + [H] | 4.538 |
| O-H | CS(=O)(=O)c1cc(C[O])nc([N+](=O)[O-])c1 + [H] | 4.608 |
| C-H | CS(=O)(=O)c1[c]c(CO)nc([N+](=O)[O-])c1 + [H] | 5.032 |
| C-H | CS(=O)(=O)c1[c]c([N+](=O)[O-])nc(CO)c1 + [H] | 5.081 |

**CS(=O)(=O)c1cc(F)nc(C#N)c1**

| bond | radicals formed | bond dissociation enthalpy (eV) |
| --- | --- | --- |
| C-S | [CH3] + N#Cc1cc([S](=O)=O)cc(F)n1 | 3.176 |
| C-S | C[S](=O)=O + N#Cc1c[c]cc(F)n1 | 3.427 |
| C-H | [CH2]S(=O)(=O)c1cc(F)nc(C#N)c1 + [H] | 4.537 |
| C-H | CS(=O)(=O)c1[c]c(F)nc(C#N)c1 + [H] | 5.086 |
| C-H | CS(=O)(=O)c1[c]c(C#N)nc(F)c1 + [H] | 5.093 |
| C-C | CS(=O)(=O)c1c[c]nc(F)c1 + [C]#N | 5.419 |
| C-F | CS(=O)(=O)c1c[c]nc(C#N)c1 + [F] | 5.447 |

**CS(=O)(=O)c1cc(F)nc(C=O)c1**

| bond | radicals formed | bond dissociation enthalpy (eV) |
| --- | --- | --- |
| C-S | [CH3] + O=Cc1cc([S](=O)=O)cc(F)n1 | 3.161 |
| C-S | C[S](=O)=O + O=Cc1c[c]cc(F)n1 | 3.425 |
| C-H | CS(=O)(=O)c1cc(F)nc([C]=O)c1 + [H] | 4.073 |
| C-C | CS(=O)(=O)c1c[c]nc(F)c1 + [CH]=O | 4.081 |
| C-H | [CH2]S(=O)(=O)c1cc(F)nc(C=O)c1 + [H] | 4.536 |
| C-H | CS(=O)(=O)c1[c]c(F)nc(C=O)c1 + [H] | 5.086 |
| C-H | CS(=O)(=O)c1[c]c(C=O)nc(F)c1 + [H] | 5.104 |
| C-F | CS(=O)(=O)c1c[c]nc(C=O)c1 + [F] | 5.461 |

**CS(=O)(=O)c1cc(N)nc(C2CC2)c1**

| bond | radicals formed | bond dissociation enthalpy (eV) |
| --- | --- | --- |
| C-S | [CH3] + Nc1cc([S](=O)=O)cc(C2CC2)n1 | 3.119 |
| C-S | C[S](=O)=O + Nc1c[c]cc(C2CC2)n1 | 3.540 |
| N-H | CS(=O)(=O)c1cc([NH])nc(C2CC2)c1 + [H] | 4.188 |
| C-H | CS(=O)(=O)c1cc(N)nc([C]2CC2)c1 + [H] | 4.380 |
| C-H | [CH2]S(=O)(=O)c1cc(N)nc(C2CC2)c1 + [H] | 4.532 |
| C-N | CS(=O)(=O)c1c[c]nc(C2CC2)c1 + [NH2] | 4.600 |
| C-H | CS(=O)(=O)c1cc(N)nc(C2[CH]C2)c1 + [H] | 4.730 |
| C-C | CS(=O)(=O)c1c[c]nc(N)c1 + [CH]1CC1 | 4.857 |
| C-H | CS(=O)(=O)c1[c]c(N)nc(C2CC2)c1 + [H] | 4.999 |
| C-H | CS(=O)(=O)c1[c]c(C2CC2)nc(N)c1 + [H] | 5.027 |

**CS(=O)(=O)c1cc(O)cc(O)n1**

| bond | radicals formed | bond dissociation enthalpy (eV) |
| --- | --- | --- |
| C-S | [CH3] + O=[S](=O)c1cc(O)cc(O)n1 | 3.169 |
| C-S | C[S](=O)=O + Oc1c[c]nc(O)c1 | 3.365 |
| O-H | CS(=O)(=O)c1cc([O])cc(O)n1 + [H] | 4.245 |
| O-H | CS(=O)(=O)c1cc(O)cc([O])n1 + [H] | 4.286 |
| C-H | [CH2]S(=O)(=O)c1cc(O)cc(O)n1 + [H] | 4.545 |
| C-O | CS(=O)(=O)c1c[c]cc(O)n1 + [OH] | 4.941 |
| C-O | CS(=O)(=O)c1cc(O)c[c]n1 + [OH] | 5.038 |
| C-H | CS(=O)(=O)c1cc(O)[c]c(O)n1 + [H] | 5.063 |
| C-H | CS(=O)(=O)c1[c]c(O)cc(O)n1 + [H] | 5.106 |

**CSc1cc(C(C)(C)C)cc(Br)n1**

| bond | radicals formed | bond dissociation enthalpy (eV) |
| --- | --- | --- |
| C-S | [CH3] + CC(C)(C)c1cc([S])nc(Br)c1 | 3.216 |
| C-C | CSc1cc([C](C)C)cc(Br)n1 + [CH3] | 3.322 |
| C-Br | CSc1cc(C(C)(C)C)c[c]n1 + [Br] | 3.406 |
| C-S | C[S] + CC(C)(C)c1c[c]nc(Br)c1 | 3.718 |
| C-H | [CH2]Sc1cc(C(C)(C)C)cc(Br)n1 + [H] | 4.114 |
| C-C | CSc1c[c]cc(Br)n1 + C[C](C)C | 4.328 |
| C-H | [CH2]C(C)(C)c1cc(Br)nc(SC)c1 + [H] | 4.444 |
| C-H | CSc1[c]c(C(C)(C)C)cc(Br)n1 + [H] | 4.911 |
| C-H | CSc1cc(C(C)(C)C)[c]c(Br)n1 + [H] | 4.940 |

**CSc1cc(C(C)C)cc(Cl)n1**

| bond | radicals formed | bond dissociation enthalpy (eV) |
| --- | --- | --- |
| C-S | [CH3] + CC(C)c1cc([S])nc(Cl)c1 | 3.218 |
| C-C | C[CH]c1cc(Cl)nc(SC)c1 + [CH3] | 3.368 |
| C-S | C[S] + CC(C)c1c[c]nc(Cl)c1 | 3.712 |
| C-H | CSc1cc([C](C)C)cc(Cl)n1 + [H] | 3.780 |
| C-Cl | CSc1cc(C(C)C)c[c]n1 + [Cl] | 4.060 |
| C-H | [CH2]Sc1cc(C(C)C)cc(Cl)n1 + [H] | 4.113 |
| C-H | [CH2]C(C)c1cc(Cl)nc(SC)c1 + [H] | 4.414 |
| C-C | CSc1c[c]cc(Cl)n1 + C[CH]C | 4.422 |
| C-H | CSc1[c]c(C(C)C)cc(Cl)n1 + [H] | 4.946 |
| C-H | CSc1cc(C(C)C)[c]c(Cl)n1 + [H] | 4.975 |

**CSc1cc(C(N)=O)cc(C(C)C)n1**

| bond | radicals formed | bond dissociation enthalpy (eV) |
| --- | --- | --- |
| C-S | [CH3] + CC(C)c1cc(C(N)=O)cc([S])n1 | 3.205 |
| C-S | C[S] + CC(C)c1cc(C(N)=O)c[c]n1 | 3.667 |
| C-H | CSc1cc(C(N)=O)cc([C](C)C)n1 + [H] | 3.726 |
| C-H | [CH2]Sc1cc(C(N)=O)cc(C(C)C)n1 + [H] | 4.106 |
| C-C | CSc1c[c]cc(C(C)C)n1 + N[C]=O | 4.297 |
| C-N | CSc1cc([C]=O)cc(C(C)C)n1 + [NH2] | 4.303 |
| C-C | CSc1cc(C(N)=O)c[c]n1 + C[CH]C | 4.304 |
| C-H | [CH2]C(C)c1cc(C(N)=O)cc(SC)n1 + [H] | 4.440 |
| N-H | CSc1cc(C([NH])=O)cc(C(C)C)n1 + [H] | 4.819 |
| C-H | CSc1[c]c(C(N)=O)cc(C(C)C)n1 + [H] | 4.856 |
| C-H | CSc1cc(C(N)=O)[c]c(C(C)C)n1 + [H] | 4.866 |